**Conformers, computed (isolated molecules, atoms numbered as in the SMILES, hydrogens last, machine-learned potential, ±0.1 kcal/mol)**

Cc1ccc(CC(=O)/C=C(/O)C(=O)O)cc1

conformer: shape | ΔE (kcal/mol)
1: C4-C5-C6-C7 63°; C5-C6-C7-O8 -114°; C6-C7-C9-C10 179°; C9-C10-O11-H25 180°; C9-C10-C12-O13 -179°; hydrogen bond O11-H···O13 1.85 Å; hydrogen bond O14-H···O8 1.52 Å | 0.00
2: C4-C5-C6-C7 -114°; C5-C6-C7-O8 -113°; C6-C7-C9-C10 180°; C9-C10-O11-H25 180°; C9-C10-C12-O13 -179°; hydrogen bond O11-H···O13 1.85 Å; hydrogen bond O14-H···O8 1.52 Å | 0.01
3: C4-C5-C6-C7 -112°; C5-C6-C7-O8 -118°; C6-C7-C9-C10 179°; C9-C10-O11-H25 180°; C9-C10-C12-O13 -180°; hydrogen bond O11-H···O13 1.85 Å; hydrogen bond O14-H···O8 1.52 Å | 0.02
4: C4-C5-C6-C7 -99°; C5-C6-C7-O8 -5°; C6-C7-C9-C10 180°; C9-C10-O11-H25 180°; C9-C10-C12-O13 -180°; hydrogen bond O11-H···O13 1.85 Å; hydrogen bond O14-H···O8 1.52 Å | 1.25
5: C4-C5-C6-C7 -95°; C5-C6-C7-O8 -48°; C6-C7-C9-C10 179°; C9-C10-O11-H25 180°; C9-C10-C12-O13 -180°; hydrogen bond O11-H···O13 1.85 Å; hydrogen bond O14-H···O8 1.51 Å | 1.75

Cc1ccc(CC(=O)/C=C(\O)C(=O)O)cc1

1: C4-C5-C6-C7 -108°; C5-C6-C7-O8 -108°; C6-C7-C9-C10 -179°; C9-C10-O11-H25 0°; C9-C10-C12-O13 0°; hydrogen bond O11-H···O8 1.65 Å | 0.00
2: C4-C5-C6-C7 70°; C5-C6-C7-O8 -114°; C6-C7-C9-C10 -178°; C9-C10-O11-H25 0°; C9-C10-C12-O13 1°; hydrogen bond O11-H···O8 1.65 Å | 0.01
3: C4-C5-C6-C7 -112°; C5-C6-C7-O8 -119°; C6-C7-C9-C10 -180°; C9-C10-O11-H25 0°; C9-C10-C12-O13 -1°; hydrogen bond O11-H···O8 1.65 Å | 0.02
4: C4-C5-C6-C7 67°; C5-C6-C7-O8 -114°; C6-C7-C9-C10 -179°; C9-C10-O11-H25 0°; C9-C10-C12-O13 0°; hydrogen bond O11-H···O8 1.69 Å | 0.87
5: C4-C5-C6-C7 -111°; C5-C6-C7-O8 -116°; C6-C7-C9-C10 -180°; C9-C10-O11-H25 0°; C9-C10-C12-O13 0°; hydrogen bond O11-H···O8 1.69 Å | 0.89

Cc1ccc(CC(=O)/C=C(/O)C(F)F)cc1

1: C4-C5-C6-C7 -116°; C5-C6-C7-O8 -113°; C6-C7-C9-C10 173°; C9-C10-O11-H25 172°; C9-C10-C12-F13 -151° | 0.00
2: C4-C5-C6-C7 62°; C5-C6-C7-O8 -113°; C6-C7-C9-C10 174°; C9-C10-O11-H25 172°; C9-C10-C12-F13 -152° | 0.01
3: C4-C5-C6-C7 -122°; C5-C6-C7-O8 -114°; C6-C7-C9-C10 175°; C9-C10-O11-H25 172°; C9-C10-C12-F13 -154° | 0.04
4: C4-C5-C6-C7 -67°; C5-C6-C7-O8 114°; C6-C7-C9-C10 176°; C9-C10-O11-H25 172°; C9-C10-C12-F13 -154° | 0.07
5: C4-C5-C6-C7 70°; C5-C6-C7-O8 -111°; C6-C7-C9-C10 -173°; C9-C10-O11-H25 -171°; C9-C10-C12-F13 152° | 0.09